Electron affinities of radicals (computed, gas phase, 298.15 K, from a machine-learned potential, ±1.9 kJ/mol):

| radical | anion | electron affinity (kJ/mol) |
| --- | --- | --- |
| [NH]CC=C=CC(F)(F)F | [NH-]CC=C=CC(F)(F)F | 133.8 |
| [NH]CC=C=CC=O | [NH-]CC=C=CC=O | 149.6 |
| [NH]CC=C=CCCl | [NH-]CC=C=CCCl | 118.0 |
| [NH]c1ccc(C=C=CCF)cc1 | [NH-]c1ccc(C=C=CCF)cc1 | 190.2 |
| [O]C(=O)CC=C=CF | O=C([O-])CC=C=CF | 366.7 |
| O=C(O)[CH]C=C=CF | O=C(O)[CH-]C=C=CF | 225.3 |